**Computed geometry (gas phase, Å, at the energy minimum)**

O=C(O[C@H]1COCC[C@@H]1CC(=O)c1ccco1)c1cocn1, C15H15NO6

37
O=C(O[C@H]1COCC[C@@H]1CC(=O)c1ccco1)c1cocn1
H -4.727 -0.219 -0.222
O -0.514 -2.317 -1.893
C 0.066 -2.216 -0.828
C -1.269 -0.133 -0.308
H 2.077 2.587 -1.559
H -0.297 -1.436 1.123
H -2.745 -1.097 0.933
O 3.414 3.945 -0.714
C 2.492 -4.169 0.903
C 0.470 2.713 1.026
C 1.429 -4.395 -1.037
H -1.229 0.989 1.544
O -0.018 2.922 2.102
H 2.924 -5.915 -0.320
H 0.813 -0.505 0.153
C 3.426 4.549 0.502
O -0.030 1.864 0.103
H 1.074 -4.746 -1.989
H -3.708 0.477 -1.495
O 1.673 -3.100 0.772
C 1.026 -3.248 -0.422
N 2.449 4.235 1.275
C 1.704 3.337 0.519
C -2.432 2.048 0.115
C 2.386 -4.996 -0.170
C -0.134 -1.051 0.113
O -3.644 1.373 0.362
H 3.079 -4.204 1.802
H 4.241 5.222 0.698
C -3.748 0.203 -0.433
H -1.153 0.105 -1.370
H -2.724 -1.662 -0.743
H -2.357 2.333 -0.943
C 2.301 3.169 -0.686
C -2.640 -0.780 -0.108
H -2.433 2.947 0.727
C -1.239 1.170 0.468

Rotational constants (GHz): 0.314, 0.172, 0.123

CNC(=O)N[SiH3], C2H8N2OSi

14
CNC(=O)N[SiH3]
H 3.060 -0.239 -0.861
N 0.433 0.135 -1.146
H 2.254 2.037 -0.805
H 2.185 0.779 -2.857
H -1.980 0.409 2.092
O 0.789 0.192 1.074
C -1.776 -0.584 1.689
H -1.057 -1.073 2.338
C 0.023 -0.051 0.154
H -1.888 -0.451 -0.416
H -0.169 -0.160 -1.895
Si 2.062 0.702 -1.387
H -2.695 -1.164 1.675
N -1.239 -0.532 0.344

Rotational constants (GHz): 9.534, 1.462, 1.298

C#C[C@H]1CC[C@H]2N[C@@]12CC#N, C9H10N2

21
C#C[C@H]1CC[C@H]2N[C@@]12CC#N
H -4.112 0.772 -0.791
C -0.242 -1.657 -0.578
C 1.566 -0.072 -0.458
N 0.813 0.823 -1.355
H 2.555 0.278 -0.196
H 1.754 -2.022 -1.415
H 1.154 2.503 0.575
C 1.289 -1.555 -0.547
H -0.619 -1.597 -1.599
H 0.253 0.299 -2.018
C -2.067 0.025 -0.158
N 0.624 1.176 3.397
H -0.744 -0.684 1.292
C 0.500 1.498 2.293
H 1.691 -2.037 0.345
C 0.341 1.846 0.880
H -0.596 2.390 0.753
C -3.152 0.426 -0.500
H -0.613 -2.589 -0.158
C 0.344 0.615 0.012
C -0.736 -0.436 0.226

Rotational constants (GHz): 1.341, 1.062, 0.790

C=C(C)/C=C/C=C/C=C/CC(C)=O, C12H16O

29
C=C(C)/C=C/C=C/C=C/CC(C)=O
C 1.538 4.157 2.172
H 1.574 -2.525 -1.287
H -1.336 0.219 0.993
H -0.326 5.578 3.538
H 2.204 3.403 2.593
C -0.426 2.558 1.939
C -0.292 0.408 0.759
C 0.530 -2.704 -1.053
H 1.793 5.121 2.605
H 1.445 -0.330 -0.169
C -0.692 4.640 3.147
H -1.468 2.350 2.164
C 0.273 1.649 1.229
H -0.984 -3.309 -4.815
C 0.401 -0.517 0.065
H -2.090 -3.920 -3.564
C -1.173 -3.359 -3.748
O 0.875 -4.577 -3.652
H 1.314 1.834 0.992
H 0.559 -4.839 -1.175
H -1.066 -4.112 -1.161
H -1.209 -1.950 -0.152
H -1.317 -2.359 -3.339
H 1.732 4.198 1.099
H -1.725 4.384 3.340
C -0.044 -4.004 -1.528
C -0.164 -1.768 -0.387
C -0.029 -4.043 -3.049
C 0.103 3.815 2.446

Rotational constants (GHz): 2.916, 0.176, 0.174